## Calculated bond lengths and angles of CS(=O)(=O)[C@H]1CC[C@@H]2CCO[C@@H]2C1 (gas phase, atoms numbered as in the SMILES, hydrogens last)

| bond | length (Å) |
| --- | --- |
| C1-S2 | 1.768 |
| S2=O3 | 1.437 |
| S2=O4 | 1.436 |
| S2-C5 | 1.784 |
| C5-C6 | 1.527 |
| C6-C7 | 1.523 |
| C7-C8 | 1.528 |
| C8-C9 | 1.528 |
| C9-C10 | 1.536 |
| C10-O11 | 1.432 |
| O11-C12 | 1.426 |
| C12-C13 | 1.515 |
| C13-C5 | 1.522 |
| C12-C8 | 1.525 |

| angle | value (degrees) |
| --- | --- |
| C1-S2-O3 | 107.9 |
| C1-S2-O4 | 107.4 |
| C1-S2-C5 | 104.6 |
| O3-S2-O4 | 119.7 |
| O3-S2-C5 | 108.5 |
| O4-S2-C5 | 107.7 |
| S2-C5-C6 | 108.1 |
| S2-C5-C13 | 111.9 |
| C6-C5-C13 | 110.8 |
| C5-C6-C7 | 109.1 |
| C6-C7-C8 | 112.6 |
| C7-C8-C9 | 111.4 |
| C7-C8-C12 | 111.7 |
| C9-C8-C12 | 100.0 |